Acidities, calculated (gas phase, 298.15 K, machine-learned potential, ±0.02 eV):

C=C(C=CO)S(C)(=O)=O:

{"ion_formed": "C=C(C=C[O-])S(C)(=O)=O", "atom": "O", "deprotonation_enthalpy_ev": 14.543}
{"ion_formed": "C=C(C=CO)S([CH2-])(=O)=O", "atom": "C", "deprotonation_enthalpy_ev": 15.483}

C=C(C=CO)c1ccc(F)cc1:

{"ion_formed": "C=C(C=C[O-])c1ccc(F)cc1", "atom": "O", "deprotonation_enthalpy_ev": 14.848}

C=C(C=CO)c1ccccc1:

{"ion_formed": "C=C(C=C[O-])c1ccccc1", "atom": "O", "deprotonation_enthalpy_ev": 14.946}

C=C(C=COC(C)=O)c1ccccc1:

{"ion_formed": "C=C(C=COC([CH2-])=O)c1ccccc1", "atom": "C", "deprotonation_enthalpy_ev": 15.509}